**Conformers, calculated (gas phase, atoms numbered as in the SMILES, hydrogens last, ±0.4 kJ/mol)**

**CN(CCO)[C@@H](N)[C@@H]1CC[C@@H]2c3nnsc3CC[C@@H]12**

{"conformer": "1", "shape": "C1-N2-C3-C4 -54°; N2-C3-C4-O5 -69°; C3-C4-O5-H27 48°; C1-N2-C6-N7 64°; N2-C6-N7-H29 -80°; hydrogen bond O5-H···N7 1.87 Å", "delta_e_kj_per_mol": 0.00}
{"conformer": "2", "shape": "C1-N2-C3-C4 79°; N2-C3-C4-O5 53°; C3-C4-O5-H27 -37°; C1-N2-C6-N7 -174°; N2-C6-N7-H29 -168°; hydrogen bond O5-H···N2 2.21 Å", "delta_e_kj_per_mol": 1.91}
{"conformer": "3", "shape": "C1-N2-C3-C4 -164°; N2-C3-C4-O5 46°; C3-C4-O5-H27 -25°; C1-N2-C6-N7 -64°; N2-C6-N7-H29 -150°; hydrogen bond O5-H···N2 2.12 Å", "delta_e_kj_per_mol": 3.54}
{"conformer": "4", "shape": "C1-N2-C3-C4 130°; N2-C3-C4-O5 -49°; C3-C4-O5-H27 44°; C1-N2-C6-N7 -177°; N2-C6-N7-H29 -66°; hydrogen bond O5-H···N2 2.20 Å", "delta_e_kj_per_mol": 4.90}
{"conformer": "5", "shape": "C1-N2-C3-C4 -151°; N2-C3-C4-O5 65°; C3-C4-O5-H27 175°; C1-N2-C6-N7 -49°; N2-C6-N7-H29 64°", "delta_e_kj_per_mol": 5.77}

**CN(CCO)[C@@H](N)[C@@H]1CC[C@H]2c3nnsc3CC[C@H]12**

{"conformer": "1", "shape": "C1-N2-C3-C4 83°; N2-C3-C4-O5 54°; C3-C4-O5-H27 -43°; C1-N2-C6-N7 -170°; N2-C6-N7-H29 -74°; hydrogen bond O5-H···N2 2.23 Å", "delta_e_kj_per_mol": 0.00}
{"conformer": "2", "shape": "C1-N2-C3-C4 151°; N2-C3-C4-O5 -51°; C3-C4-O5-H27 34°; C1-N2-C6-N7 -72°; N2-C6-N7-H29 -176°; hydrogen bond O5-H···N2 2.18 Å", "delta_e_kj_per_mol": 6.41}
{"conformer": "3", "shape": "C1-N2-C3-C4 85°; N2-C3-C4-O5 70°; C3-C4-O5-H27 -179°; C1-N2-C6-N7 73°; N2-C6-N7-H29 88°", "delta_e_kj_per_mol": 11.75}
{"conformer": "4", "shape": "C1-N2-C3-C4 85°; N2-C3-C4-O5 -175°; C3-C4-O5-H27 -69°; C1-N2-C6-N7 -170°; N2-C6-N7-H29 44°", "delta_e_kj_per_mol": 14.70}
{"conformer": "5", "shape": "C1-N2-C3-C4 82°; N2-C3-C4-O5 72°; C3-C4-O5-H27 -172°; C1-N2-C6-N7 -70°; N2-C6-N7-H29 70°", "delta_e_kj_per_mol": 14.92}

**CN(CCO)[C@@H](N)[C@H]1CC[C@@H]2c3nnsc3CC[C@@H]12**

{"conformer": "1", "shape": "C1-N2-C3-C4 -67°; N2-C3-C4-O5 -75°; C3-C4-O5-H27 62°; C1-N2-C6-N7 64°; N2-C6-N7-H29 -175°; hydrogen bond O5-H···N7 1.88 Å", "delta_e_kj_per_mol": 0.00}
{"conformer": "2", "shape": "C1-N2-C3-C4 80°; N2-C3-C4-O5 55°; C3-C4-O5-H27 -40°; C1-N2-C6-N7 70°; N2-C6-N7-H29 90°; hydrogen bond O5-H···N2 2.24 Å", "delta_e_kj_per_mol": 5.49}
{"conformer": "3", "shape": "C1-N2-C3-C4 83°; N2-C3-C4-O5 -178°; C3-C4-O5-H27 -178°; C1-N2-C6-N7 67°; N2-C6-N7-H29 63°", "delta_e_kj_per_mol": 11.09}
{"conformer": "4", "shape": "C1-N2-C3-C4 -84°; N2-C3-C4-O5 -54°; C3-C4-O5-H27 41°; C1-N2-C6-N7 36°; N2-C6-N7-H29 -68°; hydrogen bond O5-H···N2 2.22 Å", "delta_e_kj_per_mol": 11.86}
{"conformer": "5", "shape": "C1-N2-C3-C4 81°; N2-C3-C4-O5 51°; C3-C4-O5-H27 -36°; C1-N2-C6-N7 -176°; N2-C6-N7-H29 68°; hydrogen bond O5-H···N2 2.16 Å", "delta_e_kj_per_mol": 12.59}

**CN(CCO)[C@@H](N)[C@H]1CC[C@@H]2c3nnsc3CC[C@H]12**

{"conformer": "1", "shape": "C1-N2-C3-C4 -67°; N2-C3-C4-O5 -74°; C3-C4-O5-H27 62°; C1-N2-C6-N7 64°; N2-C6-N7-H29 -64°; hydrogen bond O5-H···N7 1.87 Å", "delta_e_kj_per_mol": 0.00}
{"conformer": "2", "shape": "C1-N2-C3-C4 -156°; N2-C3-C4-O5 51°; C3-C4-O5-H27 -33°; C1-N2-C6-N7 -58°; N2-C6-N7-H29 -59°; hydrogen bond O5-H···N2 2.17 Å", "delta_e_kj_per_mol": 1.38}
{"conformer": "3", "shape": "C1-N2-C3-C4 77°; N2-C3-C4-O5 51°; C3-C4-O5-H27 -37°; C1-N2-C6-N7 67°; N2-C6-N7-H29 -155°; hydrogen bond O5-H···N2 2.18 Å", "delta_e_kj_per_mol": 5.42}
{"conformer": "4", "shape": "C1-N2-C3-C4 -72°; N2-C3-C4-O5 -51°; C3-C4-O5-H27 34°; C1-N2-C6-N7 156°; N2-C6-N7-H29 -174°; hydrogen bond O5-H···N2 2.18 Å", "delta_e_kj_per_mol": 10.82}
{"conformer": "5", "shape": "C1-N2-C3-C4 81°; N2-C3-C4-O5 179°; C3-C4-O5-H27 69°; C1-N2-C6-N7 68°; N2-C6-N7-H29 -58°", "delta_e_kj_per_mol": 13.36}

**NC[C@@H]1C[C@@H]1/C=C\Br**

{"conformer": "1", "shape": "H9-N1-C2-C3 -63°; N1-C2-C3-C4 151°; C4-C5-C6-C7 154°", "delta_e_kj_per_mol": 0.00}
{"conformer": "2", "shape": "H9-N1-C2-C3 -61°; N1-C2-C3-C4 -85°; C4-C5-C6-C7 152°", "delta_e_kj_per_mol": 3.63}
{"conformer": "3", "shape": "H9-N1-C2-C3 58°; N1-C2-C3-C4 148°; C4-C5-C6-C7 72°", "delta_e_kj_per_mol": 8.14}
{"conformer": "4", "shape": "H9-N1-C2-C3 179°; N1-C2-C3-C4 160°; C4-C5-C6-C7 74°", "delta_e_kj_per_mol": 9.90}
{"conformer": "5", "shape": "H9-N1-C2-C3 61°; N1-C2-C3-C4 -88°; C4-C5-C6-C7 70°", "delta_e_kj_per_mol": 10.54}

**NC[C@@H]1C[C@H]1/C=C/Br**

{"conformer": "1", "shape": "H9-N1-C2-C3 179°; N1-C2-C3-C4 155°; C4-C5-C6-C7 97°", "delta_e_kj_per_mol": 0.00}
{"conformer": "2", "shape": "H9-N1-C2-C3 -54°; N1-C2-C3-C4 152°; C4-C5-C6-C7 -21°", "delta_e_kj_per_mol": 0.55}
{"conformer": "3", "shape": "H9-N1-C2-C3 180°; N1-C2-C3-C4 155°; C4-C5-C6-C7 -21°", "delta_e_kj_per_mol": 0.75}
{"conformer": "4", "shape": "H9-N1-C2-C3 -54°; N1-C2-C3-C4 153°; C4-C5-C6-C7 94°", "delta_e_kj_per_mol": 1.08}
{"conformer": "5", "shape": "H9-N1-C2-C3 61°; N1-C2-C3-C4 -86°; C4-C5-C6-C7 -23°", "delta_e_kj_per_mol": 1.18}